Bonds broken and formed, calculated (gas phase, 298.15 K, bond dissociation enthalpies in kJ/mol, ±2 kJ/mol)

COc1cnc([N+](=O)[O-])cn1 + hydrogen chloride (Cl) → O=[N+]([O-])c1cnc(OCCl)cn1 + hydrogen ([H][H]); broken C-H in COc1cnc([N+](=O)[O-])cn1 416, Cl-H in hydrogen chloride (Cl) 431; formed C-Cl in O=[N+]([O-])c1cnc(OCCl)cn1 343, H-H in hydrogen ([H][H]) 435; ΔH 847 - 778 = 69 kJ/mol